Reaction enthalpies from bond strengths (computed, isolated molecules, 298.15 K, bond dissociation enthalpies in kcal/mol, ±0.5 kcal/mol)

CCCC(N)C(=O)NCC + hydrogen peroxide (OO) → CCCC(N)O + CCNC(=O)O: ΔH -70.7 kcal/mol
  broken: C-C in CCCC(N)C(=O)NCC 82.9, O-O in hydrogen peroxide (OO) 50.1
  formed: C-O in CCCC(N)O 94.4, C-O in CCNC(=O)O 109.3